# Geometry and vibrations (calculated, isolated molecules, Å, at the energy minimum)

## N#C[C@H]1C[C@@H](Cl)CO1, C5H6ClNO

14
C5H6ClNO
H 0.911 -1.006 1.059
C 0.817 0.018 0.707
C 1.023 0.075 -0.809
H 1.514 0.995 -1.110
N -2.172 -1.320 1.931
C -0.400 0.040 -1.338
H -0.697 1.428 1.486
C -1.505 -0.498 1.467
H -0.515 0.456 -2.334
H -0.791 -0.982 -1.313
C -0.634 0.535 0.870
O -1.094 0.880 -0.427
H 1.528 0.639 1.243
Cl 2.014 -1.259 -1.431

Vibrational wavenumbers, cm⁻¹: 20, 142, 200, 266, 274, 366, 476, 519, 572, 730, 810, 823, 946, 956, 1000, 1021, 1085, 1104, 1132, 1205, 1243, 1283, 1307, 1318, 1343, 1368, 1390, 1503, 1523, 2288, 3029, 3096, 3112, 3122, 3154, 3158
Zero-point energy: 67.0 kcal/mol
Entropy at 298.15 K (vibrations below 60 cm^-1 counted as 60): 361.8 J/(mol K)
Rotational constants (GHz): 3.409, 1.044, 0.947

## N#C[C@H]1C[C@H](N)CO1, C5H8N2O

16
C5H8N2O
H 1.227 -1.705 1.646
H -1.105 -1.637 1.195
O -1.273 -0.673 -0.611
H -1.846 -0.022 1.259
C -0.824 0.827 -2.370
H 1.425 1.203 -0.450
C 0.403 0.927 -0.198
N 1.349 -1.004 0.927
N -1.253 1.461 -3.236
H 2.262 -0.592 1.065
C -0.243 0.049 -1.268
H -0.187 1.831 -0.048
C 0.309 0.016 1.019
H 0.324 0.587 1.951
C -1.057 -0.622 0.802
H 0.489 -0.647 -1.682

Vibrational wavenumbers, cm⁻¹: 53, 132, 162, 253, 279, 388, 393, 525, 534, 626, 750, 860, 869, 898, 942, 969, 1019, 1030, 1063, 1114, 1155, 1192, 1204, 1260, 1302, 1347, 1375, 1380, 1391, 1404, 1488, 1524, 1662, 2296, 3021, 3045, 3061, 3077, 3097, 3136, 3508, 3594
Zero-point energy: 83.5 kcal/mol
Entropy at 298.15 K (vibrations below 60 cm^-1 counted as 60): 361.6 J/(mol K)
Rotational constants (GHz): 4.891, 1.379, 1.231

## N#C[C@H]1C[C@@H](N)CO1, C5H8N2O

16
C5H8N2O
C -1.124 0.316 0.269
H 1.894 -0.392 0.070
N 0.033 -1.849 -0.448
O 0.911 1.286 0.796
H -0.821 -2.365 -0.611
C -0.170 1.451 -0.092
N 0.638 1.172 -2.589
C 0.283 1.328 -1.499
H -1.826 0.064 -0.523
H -0.489 -1.366 1.484
C 1.177 -0.118 0.848
H -1.677 0.616 1.158
H 0.298 -1.418 -1.326
H 1.610 -0.326 1.822
C -0.156 -0.846 0.588
H -0.582 2.446 0.055

Vibrational wavenumbers, cm⁻¹: 71, 119, 181, 285, 310, 399, 434, 474, 563, 678, 760, 810, 863, 876, 950, 971, 994, 1000, 1073, 1105, 1151, 1198, 1222, 1251, 1286, 1320, 1342, 1362, 1382, 1434, 1484, 1523, 1667, 2282, 3043, 3074, 3093, 3122, 3138, 3143, 3496, 3589
Zero-point energy: 83.7 kcal/mol
Entropy at 298.15 K (vibrations below 60 cm^-1 counted as 60): 357.5 J/(mol K)
Rotational constants (GHz): 2.862, 2.020, 1.631

## N#C[C@H]1CO[C@@H](Br)C1, C5H6BrNO

14
C5H6BrNO
C 0.341 -0.782 0.418
C -0.127 -0.869 1.799
C 0.997 0.579 0.078
H -1.777 -0.669 -0.113
Br -1.336 2.264 0.009
H 0.458 1.848 -1.664
H -0.871 -1.845 -1.100
H 1.953 0.411 -0.416
H 1.053 -1.589 0.261
H 1.151 1.208 0.947
C -0.824 -0.885 -0.596
C 0.031 1.174 -0.933
N -0.500 -0.949 2.890
O -0.549 0.105 -1.581

Vibrational wavenumbers, cm⁻¹: 26, 145, 179, 231, 294, 342, 490, 543, 570, 649, 787, 812, 936, 969, 999, 1034, 1064, 1075, 1141, 1198, 1249, 1251, 1282, 1329, 1342, 1355, 1409, 1492, 1521, 2297, 3071, 3081, 3102, 3159, 3163, 3178
Zero-point energy: 66.9 kcal/mol
Entropy at 298.15 K (vibrations below 60 cm^-1 counted as 60): 369.7 J/(mol K)
Rotational constants (GHz): 2.130, 1.061, 0.845

## N#C[C@H]1CO[C@H](C(F)(F)F)C1, C6H6F3NO

17
C6H6F3NO
C 0.263 0.453 1.030
C -1.621 -0.779 -1.893
N -2.537 -1.078 -2.532
C -0.195 1.123 -1.146
H -0.152 0.956 1.904
O 0.570 1.396 0.020
H 0.398 -0.934 -1.393
F 1.330 -1.019 2.506
H -1.734 -0.293 0.684
C -0.711 -0.563 0.429
H 0.393 1.412 -2.011
C 1.562 -0.194 1.477
H -1.130 1.688 -1.134
C -0.482 -0.377 -1.076
H -0.526 -1.579 0.767
F 2.453 0.709 1.870
F 2.118 -0.919 0.499

Vibrational wavenumbers, cm⁻¹: 60, 67, 106, 147, 209, 239, 277, 341, 406, 517, 523, 530, 541, 592, 663, 755, 814, 899, 931, 974, 1028, 1049, 1080, 1105, 1148, 1175, 1203, 1232, 1267, 1298, 1309, 1322, 1336, 1359, 1414, 1440, 1504, 1533, 2298, 3037, 3074, 3090, 3101, 3141, 3153
Zero-point energy: 76.2 kcal/mol
Entropy at 298.15 K (vibrations below 60 cm^-1 counted as 60): 411.4 J/(mol K)
Rotational constants (GHz): 2.543, 0.660, 0.603

## N#C[C@H]1CO[C@H](C=O)C1, C6H7NO2

16
C6H7NO2
H -0.439 0.572 -2.075
O -0.872 -0.996 -0.784
H -1.991 0.656 -1.208
C -0.944 0.379 -1.125
C -0.210 1.090 0.013
H 1.368 0.186 1.259
H -1.037 -2.564 1.142
C 0.303 -1.227 -0.002
C 0.959 0.127 0.254
O 0.405 -1.801 2.331
C 0.203 2.445 -0.329
H -0.852 1.129 0.893
H 0.971 -1.905 -0.540
H 1.750 0.320 -0.468
C -0.147 -1.926 1.267
N 0.534 3.512 -0.628

Vibrational wavenumbers, cm⁻¹: 34, 89, 124, 148, 234, 307, 376, 506, 523, 532, 606, 690, 841, 897, 903, 970, 996, 1049, 1068, 1103, 1118, 1140, 1198, 1266, 1285, 1302, 1323, 1353, 1368, 1400, 1409, 1501, 1531, 1784, 2298, 2967, 3030, 3033, 3076, 3089, 3135, 3150
Zero-point energy: 78.3 kcal/mol
Entropy at 298.15 K (vibrations below 60 cm^-1 counted as 60): 382.4 J/(mol K)
Rotational constants (GHz): 3.505, 1.042, 0.874